**Calculated conformers (gas phase, atoms numbered as in the SMILES, hydrogens last, ±0.4 kJ/mol)**

**Clc1ccccc1CCC[C@H]1C[C@H]2CNC[C@H]2CCCO1**

conformer: shape | relative energy (kJ/mol)
- 1: C6-C7-C8-C9 -101°; C7-C8-C9-C10 60°; C8-C9-C10-C11 178°; C9-C10-C11-C12 176° | 0.0
- 2: C6-C7-C8-C9 97°; C7-C8-C9-C10 -176°; C8-C9-C10-C11 -57°; C9-C10-C11-C12 -171° | 0.5
- 3: C6-C7-C8-C9 -97°; C7-C8-C9-C10 177°; C8-C9-C10-C11 58°; C9-C10-C11-C12 58° | 2.0
- 4: C6-C7-C8-C9 -99°; C7-C8-C9-C10 62°; C8-C9-C10-C11 62°; C9-C10-C11-C12 63° | 5.7
- 5: C6-C7-C8-C9 2°; C7-C8-C9-C10 180°; C8-C9-C10-C11 176°; C9-C10-C11-C12 69° | 7.6

**Clc1ccccc1CCC[C@H]1C[C@@H]2CNC[C@H]2CCCO1**

- 1: C6-C7-C8-C9 -101°; C7-C8-C9-C10 59°; C8-C9-C10-C11 62°; C9-C10-C11-C12 61° | 0.0
- 2: C6-C7-C8-C9 -101°; C7-C8-C9-C10 66°; C8-C9-C10-C11 -179°; C9-C10-C11-C12 64° | 0.9
- 3: C6-C7-C8-C9 -95°; C7-C8-C9-C10 -174°; C8-C9-C10-C11 -56°; C9-C10-C11-C12 -174° | 2.3
- 4: C6-C7-C8-C9 -99°; C7-C8-C9-C10 173°; C8-C9-C10-C11 -74°; C9-C10-C11-C12 -54° | 5.0
- 5: C6-C7-C8-C9 -4°; C7-C8-C9-C10 -175°; C8-C9-C10-C11 -59°; C9-C10-C11-C12 -176° | 6.3

**C=CCC(C)(C)S(C)(=O)=O**

- 1: C1-C2-C3-C4 -112°; C2-C3-C4-C5 -59°; C3-C4-S7-C8 -178° | 0.0
- 2: C1-C2-C3-C4 -113°; C2-C3-C4-C5 -59°; C3-C4-S7-C8 -63° | 0.2
- 3: C1-C2-C3-C4 -115°; C2-C3-C4-C5 -62°; C3-C4-S7-C8 63° | 0.6
- 4: C1-C2-C3-C4 -121°; C2-C3-C4-C5 -175°; C3-C4-S7-C8 -77° | 2.0
- 5: C1-C2-C3-C4 -114°; C2-C3-C4-C5 48°; C3-C4-S7-C8 -174° | 2.2